A relaxed molecule, calculated positions (Å). Atoms in no particular order

atom x y z
C1 1.018 1.105 3.162
H2 -1.639 -0.522 0.878
H3 -1.873 -1.746 -5.124
C4 -0.490 0.905 5.084
C5 -0.089 -0.567 -2.527
C6 -1.173 0.121 2.867
C7 1.158 -0.249 -3.049
H8 2.229 1.210 1.394
H9 -2.388 -1.200 -1.832
H10 1.376 -0.401 -4.095
H11 -2.121 -0.184 3.285
C12 0.325 0.325 0.985
C13 2.100 0.266 -2.171
N14 1.843 0.454 -0.879
O15 -1.093 -1.383 -4.699
H16 3.093 0.537 -2.504
C17 0.616 0.121 -0.454
N18 -0.716 1.062 6.209
C19 1.282 0.911 1.816
H20 1.755 1.559 3.808
N21 -0.357 -0.378 -1.221
C22 -0.212 0.709 3.691
C23 -0.902 -0.068 1.522
O24 -2.458 -1.427 -2.766
B25 -1.282 -1.159 -3.377

Bonds of each atom but hydrogen, with their lengths:
C1: C19 1.385, H20 1.080, C22 1.396
C4: N18 1.158, C22 1.434
C5: C7 1.389, N21 1.347, B25 1.580
C6: H11 1.080, C22 1.396, C23 1.385
C7: C5 1.389, H10 1.079, C13 1.387
C12: C17 1.482, C19 1.396, C23 1.396
C13: C7 1.387, N14 1.331, H16 1.082
N14: C13 1.331, C17 1.341
O15: H3 0.960, B25 1.354
C17: C12 1.482, N14 1.341, N21 1.336
N18: C4 1.158
C19: C1 1.385, H8 1.079, C12 1.396
N21: C5 1.347, C17 1.336
C22: C1 1.396, C4 1.434, C6 1.396
C23: H2 1.079, C6 1.385, C12 1.396
O24: H9 0.964, B25 1.352
B25: C5 1.580, O15 1.354, O24 1.352

Triple bond: C4#N18
Aromatic bonds: C1:C19, C1:C22, C5:C7, C5:N21, C6:C22, C6:C23, C7:C13, C12:C19, C12:C23, C13:N14, N14:C17, C17:N21

SMILES: N#Cc1ccc(-c2nccc(B(O)O)n2)cc1

Atoms in the order of the SMILES: N18, C4, C22, C1, C19, C12, C17, N14, C13, C7, C5, B25, O15, O24, N21, C23, C6